Conformers of O=C(Nc1ccccc1)c1cscc1CCCc1ccccc1 (calculated, gas phase, atoms numbered as in the SMILES, hydrogens last, from a machine-learned potential, ±0.1 kcal/mol):

conformer: shape | ΔE (kcal/mol)
1: O1-C2-N3-C4 3°; C2-N3-C4-C5 2°; O1-C2-C10-C11 -144°; C13-C14-C15-C16 -112°; C14-C15-C16-C17 60° | 0.00
2: O1-C2-N3-C4 -2°; C2-N3-C4-C5 -2°; O1-C2-C10-C11 142°; C13-C14-C15-C16 114°; C14-C15-C16-C17 -59° | 0.00
3: O1-C2-N3-C4 1°; C2-N3-C4-C5 -171°; O1-C2-C10-C11 -140°; C13-C14-C15-C16 -114°; C14-C15-C16-C17 60° | 0.01
4: O1-C2-N3-C4 -5°; C2-N3-C4-C5 -168°; O1-C2-C10-C11 -141°; C13-C14-C15-C16 -49°; C14-C15-C16-C17 -61° | 0.03
5: O1-C2-N3-C4 2°; C2-N3-C4-C5 7°; O1-C2-C10-C11 -143°; C13-C14-C15-C16 -6°; C14-C15-C16-C17 -178° | 1.36